Calculated bonds broken and formed (isolated molecules, 298.15 K, bond dissociation enthalpies in kcal/mol, ±0.5 kcal/mol)

CSCCOC=O + O -> O=CO + CSCCO
Broken: C-O in CSCCOC=O 99.9, O-H in O 118.6
Formed: C-O in O=CO 109.2, O-H in CSCCO 106.5
ΔH = 218.5 - 215.7 = 2.8 kcal/mol